A relaxed molecule, computed positions (Å). Atoms in the order of the SMILES, hydrogens last

N#C[C@@](N)(CS)c1ccncc1

21
N#C[C@@](N)(CS)c1ccncc1
N -1.80 -0.91 2.45
C -1.21 -0.30 1.67
C -0.45 0.53 0.70
N -1.18 1.71 0.29
C 0.85 0.98 1.40
S 0.60 2.05 2.84
C -0.06 -0.31 -0.50
C 0.02 -1.69 -0.45
C 0.44 -2.38 -1.58
N 0.79 -1.79 -2.73
C 0.71 -0.46 -2.76
C 0.30 0.32 -1.69
H -1.35 2.30 1.09
H -2.08 1.45 -0.11
H 1.42 1.58 0.68
H 1.45 0.11 1.67
H 0.08 1.11 3.63
H -0.26 -2.24 0.44
H 0.51 -3.46 -1.56
H 0.99 0.00 -3.70
H 0.24 1.40 -1.78

Bonds of each atom but hydrogen, with their lengths:
N1: C2 1.15
C2: N1 1.15, C3 1.49
C3: C2 1.49, N4 1.45, C5 1.54, C7 1.52
N4: C3 1.45, H13 1.01, H14 1.02
C5: C3 1.54, S6 1.81, H15 1.10, H16 1.09
S6: C5 1.81, H17 1.33
C7: C3 1.52, C8 1.38, C12 1.39
C8: C7 1.38, C9 1.39, H18 1.08
C9: C8 1.39, N10 1.34, H19 1.08
N10: C9 1.34, C11 1.33
C11: N10 1.33, C12 1.39, H20 1.08
C12: C7 1.39, C11 1.39, H21 1.09

Triple bond: N1#C2
Aromatic bonds: C7:C8, C7:C12, C8:C9, C9:N10, N10:C11, C11:C12